**Computed isomers (gas phase, 298.15 K)**

C7H7NO2 (±0.02 eV):

isomer,enthalpy above the lowest of these (eV)
N#C/C=C\C=C\CC(=O)O,0.000
N#CC/C=C/C=C/C(=O)O,0.001
CC(=O)O/C=C/C=C\C#N,0.309
COC(=O)/C=C/C=C/C#N,0.435
N#CCCC(=O)/C=C/C=O,0.560
C=CCOC(=O)/C=C/C#N,0.746
C#CC/C=C/C=N/C(=O)O,1.527
C#CC/N=C/C=C/C(=O)O,1.795
O/N=C/C=C/c1ccco1,1.984
C#C/N=C/C=C/OC(C)=O,2.034
CC#C/C=C\C=C\[N+](=O)[O-],4.529
C#CC/C=C/C=C/[N+](=O)[O-],4.822

C9H12O4 (±0.01 eV):

isomer,enthalpy above the lowest of these (eV)
C=CO[C@H](/C=C/C(C)=O)CC(=O)O,0.000
C=CO[C@H](/C=C\C(C)=O)CC(=O)O,0.006

C9H14O (±0.009 eV):

isomer,enthalpy above the lowest of these (eV)
CC(=O)C[C@@H]1[C@H]2CCC[C@H]21,0.000
CC(=O)C[C@H]1[C@H]2CCC[C@H]21,0.138